Effects of one substituent (calculated, isolated molecules, 298.15 K, from a machine-learned potential, ±0.5 kcal/mol)

**Bond dissociation enthalpy**

substituent	molecule	product	bond dissociation enthalpy (kcal/mol)
hydroxymethyl	CCC(O)CO	[CH2]C + O[CH]CO	85.6
fluoromethyl	CCC(O)CF	[CH2]C + O[CH]CF	86.6
cyano	CCC(O)C#N	[CH2]C + N#C[CH]O	78.3
vinyl	C=CC(O)CC	C=C[CH]O + [CH2]C	70.8
acetoxy	CCC(O)OC(C)=O	[CH2]C + CC(=O)O[CH]O	91.2
methoxycarbonyl	CCC(O)C(=O)OC	[CH2]C + COC(=O)[CH]O	75.7
ethynyl	C#CC(O)CC	C#C[CH]O + [CH2]C	74.8
carbamoyl	CCC(O)C(N)=O	[CH2]C + NC(=O)[CH]O	75.9

substituent	molecule	product	bond dissociation enthalpy (kcal/mol)
H	CC(=O)OC(C)c1ccco1	C[C]=O + CC([O])c1ccco1	101.2
4-methylphenyl	CC(=O)OC(Cc1ccc(C)cc1)c1ccco1	C[C]=O + Cc1ccc(CC([O])c2ccco2)cc1	101.3
cyano	CC(=O)OC(CC#N)c1ccco1	C[C]=O + N#CCC([O])c1ccco1	102.0
isopropenyl	C=C(C)CC(OC(C)=O)c1ccco1	C=C(C)CC([O])c1ccco1 + C[C]=O	101.9
hydroxy	CC(=O)OC(CO)c1ccco1	C[C]=O + [O]C(CO)c1ccco1	101.0
formyl	CC(=O)OC(CC=O)c1ccco1	C[C]=O + [O]C(CC=O)c1ccco1	101.8
chloro	CC(=O)OC(CCl)c1ccco1	C[C]=O + [O]C(CCl)c1ccco1	101.5

**Deprotonation enthalpy**

substituent	molecule	product	deprotonation enthalpy (kcal/mol)
benzyl	O=C(CCc1ccccc1)OCF	O=C([CH-]Cc1ccccc1)OCF	357.4
hydroxy	O=C(CO)OCF	O=C([CH-]O)OCF	361.1
fluoro	O=C(CF)OCF	O=C([CH-]F)OCF	359.8
methoxy	COCC(=O)OCF	CO[CH-]C(=O)OCF	361.3
carboxy	O=C(O)CC(=O)OCF	O=C(O)[CH-]C(=O)OCF	328.2
nitroamino	O=C(CN[N+](=O)[O-])OCF	O=C([CH-]N[N+](=O)[O-])OCF	341.6
nitro	O=C(C[N+](=O)[O-])OCF	O=C([CH-][N+](=O)[O-])OCF	329.1
methylsulfonyl	CS(=O)(=O)CC(=O)OCF	CS(=O)(=O)[CH-]C(=O)OCF	333.8